Electron affinities of radicals (calculated, gas phase, 298.15 K, ±2 kJ/mol):

radical: anion | electron affinity (kJ/mol)
[O]C(=O)CC=Cc1cccc(CO)c1: O=C([O-])CC=Cc1cccc(CO)c1 | 388
O=C(O)[CH]C=Cc1cccc(CO)c1: O=C(O)[CH-]C=Cc1cccc(CO)c1 | 206
[O]Cc1cccc(C=CCC(=O)O)c1: O=C(O)CC=Cc1cccc(C[O-])c1 | 218
[CH2]C(=O)NC1CCN(C(C)=O)C1: [CH2-]C(=O)NC1CCN(C(C)=O)C1 | 184
CC(=O)[N]C1CCN(C(C)=O)C1: CC(=O)[N-]C1CCN(C(C)=O)C1 | 305
[CH2]C(=O)N1CCC(NC(C)=O)C1: [CH2-]C(=O)N1CCC(NC(C)=O)C1 | 181
COC1=C[N]c2cc(CO)ccc21: COc1c[n-]c2cc(CO)ccc12 | 217
COc1c[nH]c2cc(C[O])ccc12: COc1c[nH]c2cc(C[O-])ccc12 | 203
C1Cc2nonc2[N]1: C1Cc2nonc2[N-]1 | 211
N#C[C]1CC(C(N)=O)C(=O)O1: N#C[C-]1CC(C(N)=O)C(=O)O1 | 199
N#CC1C[C](C(N)=O)C(=O)O1: N#CC1C[C-](C(N)=O)C(=O)O1 | 311
N#CC1CC(C([NH])=O)C(=O)O1: N#CC1CC(C([NH-])=O)C(=O)O1 | 365
[NH]c1ccc(COC(=O)C=CCl)cc1: [NH-]c1ccc(COC(=O)C=CCl)cc1 | 197